Enthalpies of isomers, computed (gas phase, 298.15 K, ±0.3 kcal/mol)

C19H29NO2S:

| isomer | ΔH relative to the lowest isomer listed (kcal/mol) |
| --- | --- |
| CN[C@H]1C[C@H](Oc2c(C)cccc2CCO)CC[C@H]2CCS[C@@H]21 | 0.0 |
| CN[C@H]1C[C@H](Oc2c(C)cccc2CCO)CC[C@@H]2CCS[C@H]21 | 0.3 |
| CN[C@H]1C[C@@H](Oc2c(C)cccc2CCO)CC[C@H]2CCS[C@H]21 | 0.7 |
| CN[C@H]1C[C@H](Oc2c(C)cccc2CCO)CC[C@H]2CCS[C@H]21 | 1.8 |

C9H13ClN4O2S:

| isomer | ΔH relative to the lowest isomer listed (kcal/mol) |
| --- | --- |
| O=S(=O)(N[C@H]1CCC[C@@H](Cl)C1)c1nccnn1 | 0.0 |
| O=S(=O)(N[C@H]1CCC[C@H](Cl)C1)c1nccnn1 | 0.6 |

C12H12N4O:

| isomer | ΔH relative to the lowest isomer listed (kcal/mol) |
| --- | --- |
| O/N=C/c1ccc(NCc2ccncn2)cc1 | 0.0 |
| O/N=C\c1ccc(NCc2ccncn2)cc1 | 1.8 |

C7H10S:

| isomer | ΔH relative to the lowest isomer listed (kcal/mol) |
| --- | --- |
| C=C/C=C/SCC=C | 0.0 |
| C=C/C=C\SCC=C | 0.1 |